Distorted molecules: computed positions (Å) and forces (eV/Å, ±0.009); atoms in the order of the SMILES, hydrogens last

CC#CC[C@](N)(O)[N+](=O)[O-]

Energy above the relaxed shape: 4.785 eV

atom  x (Å)   y (Å)   z (Å)   Fx (eV/Å)  Fy (eV/Å)  Fz (eV/Å)
C1    -0.563  3.233   0.999   3.417      -1.183     0.335
C2    0.026   1.867   0.786   -10.935    21.903     3.992
C3    0.534   0.963   0.580   10.935     -24.331    -4.355
C4    1.006   -0.536  0.441   3.473      3.632      -6.372
C5    0.370   -1.491  -0.782  -1.748     7.209      4.812
N6    0.921   -2.692  -0.815  -1.151     1.363      -9.965
O7    0.187   -0.802  -1.897  -1.290     2.774      -1.610
N8    -1.177  -1.438  -0.125  0.366      -1.638     1.044
O9    -1.293  -2.158  0.877   -0.410     0.555      -0.731
O10   -2.001  -0.648  -0.545  0.069      0.007      0.003
H11   -1.545  3.072   1.229   -2.550     0.236      0.722
H12   -0.427  3.872   0.150   -0.134     0.060      -0.583
H13   0.015   3.705   1.818   -0.692     -0.239     -0.225
H14   1.196   -1.033  1.301   -0.002     -1.399     2.827
H15   2.183   -0.404  -0.097  -3.091     -0.405     1.627
H16   0.866   -3.020  0.022   -0.729     -3.810     5.971
H17   0.291   -3.020  -1.673  2.123      -1.128     2.623
H18   -0.467  0.064   -1.738  2.350      -3.608     -0.113

C=C[C@H](N/C=C\CO)B(O)O

Energy above the relaxed shape: 0.417 eV

atom  x (Å)   y (Å)   z (Å)   Fx (eV/Å)  Fy (eV/Å)  Fz (eV/Å)
C1    1.711   -1.696  -0.628  -0.623     0.797      -0.028
C2    0.954   -1.159  -1.588  -0.385     -0.272     -0.957
C3    0.030   0.034   -1.487  1.361      0.367      1.428
N4    -0.001  0.642   -0.156  -2.658     -1.421     0.930
C5    -0.597  -0.066  0.938   0.444      -0.507     -3.501
C6    -0.402  0.230   2.195   -0.033     1.133      2.248
C7    0.388   1.442   2.630   0.995      -1.493     -0.124
O8    1.741   1.409   2.119   -0.917     1.783      -0.564
B9    -1.405  -0.166  -2.030  -1.649     -0.956     -1.280
O10   -1.629  -1.056  -3.100  3.123      1.068      2.218
O11   -2.479  0.533   -1.528  0.749      -0.091     0.093
H12   1.731   -1.257  0.359   0.025      -0.011     0.059
H13   2.291   -2.571  -0.796  0.320      -0.423     -0.171
H14   0.895   -1.609  -2.589  0.281      -0.047     0.453
H15   0.425   0.848   -2.105  0.130      -0.164     -0.372
H16   0.770   1.149   0.145   1.736      0.971      0.260
H17   -1.193  -0.923  0.605   0.113      0.321      0.325
H18   -0.922  -0.306  2.973   -0.035     -0.214     -0.086
H19   -0.037  2.344   2.266   -0.319     0.829      -0.478
H20   0.436   1.507   3.704   -0.143     -0.017     0.453
H21   2.137   0.598   2.348   0.505      -1.433     0.500
H22   -2.499  -0.993  -3.362  -2.911     0.076      -0.956
H23   -2.192  1.090   -0.783  -0.109     -0.295     -0.450

Clc1ccc([C@H]2CCC=C[C@H]2Cl)cc1

Energy above the relaxed shape: 2.025 eV

atom  x (Å)   y (Å)   z (Å)   Fx (eV/Å)  Fy (eV/Å)  Fz (eV/Å)
Cl1   3.127   -0.899  4.417   -0.008     0.002      -0.014
C2    2.077   -0.658  3.060   -0.011     -0.019     -0.007
C3    2.114   0.545   2.371   -0.003     0.017      0.001
C4    1.268   0.732   1.284   0.004      0.033      -0.041
C5    0.384   -0.267  0.880   0.185      -0.061     -0.241
C6    -0.530  -0.102  -0.308  -0.900     2.268      0.888
C7    -0.956  1.330   -0.607  -0.677     0.913      1.099
C8    -2.093  1.327   -1.621  0.077      0.050      -0.100
C9    -1.816  0.401   -2.769  -0.870     0.101      -0.735
C10   -0.847  -0.516  -2.761  -1.515     2.164      -1.472
C11   -0.013  -0.424  -1.627  3.683      -9.563     1.271
Cl12  1.688   -0.103  -1.961  0.431      1.059      -0.179
C13   0.367   -1.464  1.595   -0.060     -0.011     -0.059
C14   1.207   -1.671  2.681   0.013      0.025      0.033
H15   2.798   1.321   2.679   -0.001     -0.001     0.002
H16   1.311   1.668   0.743   0.000      -0.020     0.020
H17   -1.438  -0.678  -0.097  0.179      -0.108     -0.346
H18   -0.107  1.883   -1.015  0.035      0.015      0.038
H19   -1.263  1.830   0.312   -0.081     0.243      -0.045
H20   -3.028  1.025   -1.136  0.035      -0.016     -0.019
H21   -2.266  2.334   -2.004  0.011      -0.014     0.019
H22   -2.440  0.495   -3.649  -0.272     -0.091     0.106
H23   -0.665  -1.131  -3.631  0.326      -0.060     0.298
H24   0.203   -1.806  -1.416  -0.579     3.078      -0.490
H25   -0.318  -2.250  1.302   0.008      -0.002     -0.024
H26   1.188   -2.600  3.231   -0.007     -0.001     -0.001